Bond strengths (computed, isolated molecules, 298.15 K, ±1.9 kJ/mol):

NC(=O)COC(=O)c1cccc(C(=O)O)c1:

bond  radicals formed                         bond dissociation enthalpy (kJ/mol)
C-H   NC(=O)COC(=O)c1[c]c(C(=O)O)ccc1 + [H]   480.7
C-H   NC(=O)COC(=O)c1cc[c]c(C(=O)O)c1 + [H]   477.8
C-H   NC(=O)COC(=O)c1[c]ccc(C(=O)O)c1 + [H]   475.9
N-H   [NH]C(=O)COC(=O)c1cccc(C(=O)O)c1 + [H]  475.6
C-H   NC(=O)COC(=O)c1c[c]cc(C(=O)O)c1 + [H]   475.2
O-H   NC(=O)COC(=O)c1cccc(C([O])=O)c1 + [H]   461.7
C-O   NC(=O)COC(=O)c1cccc([C]=O)c1 + [OH]     461.1
C-C   NC(=O)CO[C]=O + O=C(O)c1c[c]ccc1        452.7
C-C   NC(=O)COC(=O)c1c[c]ccc1 + O=[C]O        448.2
C-N   [NH2] + O=[C]COC(=O)c1cccc(C(=O)O)c1    419.5
C-O   NC(=O)C[O] + O=[C]c1cccc(C(=O)O)c1      413.3
C-H   NC(=O)[CH]OC(=O)c1cccc(C(=O)O)c1 + [H]  388.6
C-C   N[C]=O + [CH2]OC(=O)c1cccc(C(=O)O)c1    358.4
C-O   [CH2]C(N)=O + [O]C(=O)c1cccc(C(=O)O)c1  357.5

NCSCBr:

bond  radicals formed    bond dissociation enthalpy (kJ/mol)
N-H   [NH]CSCBr + [H]    423.4
C-H   NCS[CH]Br + [H]    388.8
C-H   N[CH]SCBr + [H]    375.5
C-N   [NH2] + [CH2]SCBr  339.4
C-S   NC[S] + [CH2]Br    305.8
C-S   [CH2]N + [S]CBr    292.9
C-Br  [CH2]SCN + [Br]    261.1

C=Cc1nc(F)c[nH]1:

bond  radicals formed            bond dissociation enthalpy (kJ/mol)
C-F   C=Cc1n[c]c[nH]1 + [F]      542.2
C-C   [CH]=C + Fc1c[nH][c]n1     517.2
C-H   C=Cc1nc(F)[c][nH]1 + [H]   512.1
C-H   [CH]=Cc1nc(F)c[nH]1 + [H]  473.0
C-H   C=[C]c1nc(F)c[nH]1 + [H]   444.6
N-H   C=CC1=NC(F)=C[N]1 + [H]    356.7

OCc1cnccn1:

bond  radicals formed       bond dissociation enthalpy (kJ/mol)
C-H   OCc1cn[c]cn1 + [H]    454.9
C-H   OCc1cnc[c]n1 + [H]    454.6
C-H   OCc1[c]nccn1 + [H]    447.6
O-H   [O]Cc1cnccn1 + [H]    445.5
C-C   [CH2]O + [c]1cnccn1   406.3
C-O   [OH] + [CH2]c1cnccn1  348.9
C-H   O[CH]c1cnccn1 + [H]   329.6